Conformers (calculated, isolated molecules, atoms numbered as in the SMILES, hydrogens last, from a machine-learned potential, ±0.1 kcal/mol):

CN(C)[C@@H]1C[C@@H](C(=O)NC2(Br)CNC2)NC[C@H]1Cl

conformer	shape	energy above the lowest (kcal/mol)
1	C1-N2-C4-C5 -168°; C5-C6-C7-O8 -80°; C6-C7-N9-C10 -170°; C7-N9-C10-Br11 72°; N2 on C4 axial; C7 on C6 equatorial; Cl18 on C17 axial	0.00
2	C1-N2-C4-C5 -49°; C5-C6-C7-O8 -48°; C6-C7-N9-C10 173°; C7-N9-C10-Br11 -81°; hydrogen bond N9-H···N15 2.13 Å	1.26
3	C1-N2-C4-C5 -49°; C5-C6-C7-O8 -38°; C6-C7-N9-C10 -174°; C7-N9-C10-Br11 73°; hydrogen bond N9-H···N15 2.11 Å	1.89
4	C1-N2-C4-C5 54°; C5-C6-C7-O8 148°; C6-C7-N9-C10 170°; C7-N9-C10-Br11 -77°; N2 on C4 equatorial; C7 on C6 axial; Cl18 on C17 equatorial	2.01
5	C1-N2-C4-C5 -147°; C5-C6-C7-O8 144°; C6-C7-N9-C10 -168°; C7-N9-C10-Br11 78°; N2 on C4 equatorial; C7 on C6 axial; Cl18 on C17 equatorial	2.59

CN(C)[C@@H]1C[C@H](C(=O)NC2(Br)CNC2)NC[C@@H]1Cl

conformer	shape	energy above the lowest (kcal/mol)
1	C1-N2-C4-C5 -177°; C5-C6-C7-O8 21°; C6-C7-N9-C10 173°; C7-N9-C10-Br11 -81°; N2 on C4 equatorial; C7 on C6 equatorial; Cl18 on C17 axial	0.00
2	C1-N2-C4-C5 36°; C5-C6-C7-O8 23°; C6-C7-N9-C10 173°; C7-N9-C10-Br11 -81°; N2 on C4 equatorial; C7 on C6 equatorial; Cl18 on C17 axial	0.27
3	C1-N2-C4-C5 38°; C5-C6-C7-O8 35°; C6-C7-N9-C10 -170°; C7-N9-C10-Br11 79°; N2 on C4 equatorial; C7 on C6 equatorial; Cl18 on C17 axial	0.27
4	C1-N2-C4-C5 54°; C5-C6-C7-O8 -86°; C6-C7-N9-C10 -167°; C7-N9-C10-Br11 78°; N2 on C4 equatorial; C7 on C6 equatorial; Cl18 on C17 axial	2.52
5	C1-N2-C4-C5 173°; C5-C6-C7-O8 81°; C6-C7-N9-C10 174°; C7-N9-C10-Br11 -179°; N2 on C4 equatorial; C7 on C6 equatorial; Cl18 on C17 axial	3.00

CN(C)[C@@H]1C[C@H](C(=O)NC2(Br)CNC2)NC[C@H]1Cl

conformer	shape	energy above the lowest (kcal/mol)
1	C1-N2-C4-C5 -73°; C5-C6-C7-O8 22°; C6-C7-N9-C10 172°; C7-N9-C10-Br11 -80°; N2 on C4 equatorial; C7 on C6 equatorial; Cl18 on C17 equatorial	0.00
2	C1-N2-C4-C5 55°; C5-C6-C7-O8 33°; C6-C7-N9-C10 -170°; C7-N9-C10-Br11 79°; N2 on C4 equatorial; C7 on C6 equatorial; Cl18 on C17 equatorial	0.26
3	C1-N2-C4-C5 81°; C5-C6-C7-O8 23°; C6-C7-N9-C10 172°; C7-N9-C10-Br11 -79°; N2 on C4 equatorial; C7 on C6 equatorial; Cl18 on C17 equatorial	0.30
4	C1-N2-C4-C5 53°; C5-C6-C7-O8 26°; C6-C7-N9-C10 172°; C7-N9-C10-Br11 -78°; N2 on C4 equatorial; C7 on C6 equatorial; Cl18 on C17 equatorial	0.63

NCCS[C@@]12CCCN[C@@H]1CCS2

conformer	shape	energy above the lowest (kcal/mol)
1	H14-N1-C2-C3 59°; N1-C2-C3-S4 -178°; C2-C3-S4-C5 -98°; C3-S4-C5-C6 63°; S4 on C5 equatorial; S13 on C5 axial; C11 on C10 equatorial	0.00
2	H14-N1-C2-C3 -64°; N1-C2-C3-S4 62°; C2-C3-S4-C5 101°; C3-S4-C5-C6 -178°; S4 on C5 axial; S13 on C5 equatorial; C11 on C10 axial	0.12
3	H14-N1-C2-C3 -60°; N1-C2-C3-S4 178°; C2-C3-S4-C5 101°; C3-S4-C5-C6 -179°; S4 on C5 axial; S13 on C5 equatorial; C11 on C10 axial	0.54
4	H14-N1-C2-C3 54°; N1-C2-C3-S4 -67°; C2-C3-S4-C5 154°; C3-S4-C5-C6 61°; S4 on C5 axial; S13 on C5 equatorial; C11 on C10 axial	1.15
5	H14-N1-C2-C3 175°; N1-C2-C3-S4 62°; C2-C3-S4-C5 -166°; C3-S4-C5-C6 -179°; S4 on C5 axial; S13 on C5 equatorial; C11 on C10 axial	2.49

NCCS[C@@]12CCCN[C@H]1CCS2

conformer	shape	energy above the lowest (kcal/mol)
1	H14-N1-C2-C3 59°; N1-C2-C3-S4 180°; C2-C3-S4-C5 163°; C3-S4-C5-C6 63°; S4 on C5 axial; S13 on C5 equatorial; C11 on C10 equatorial	0.00
2	H14-N1-C2-C3 58°; N1-C2-C3-S4 -177°; C2-C3-S4-C5 -67°; C3-S4-C5-C6 99°; S4 on C5 axial; S13 on C5 equatorial; C11 on C10 equatorial	0.14
3	H14-N1-C2-C3 -172°; N1-C2-C3-S4 179°; C2-C3-S4-C5 164°; C3-S4-C5-C6 62°; S4 on C5 axial; S13 on C5 equatorial; C11 on C10 equatorial	0.22
4	H14-N1-C2-C3 -61°; N1-C2-C3-S4 -68°; C2-C3-S4-C5 174°; C3-S4-C5-C6 146°; S4 on C5 axial; S13 on C5 equatorial; C11 on C10 equatorial	0.84
5	H14-N1-C2-C3 -171°; N1-C2-C3-S4 180°; C2-C3-S4-C5 105°; C3-S4-C5-C6 80°; S4 on C5 axial; S13 on C5 equatorial; C11 on C10 equatorial	1.18

CC(C)(C)CC(=O)[C@@H]1CCCC[C@H](C#N)C1

conformer	shape	energy above the lowest (kcal/mol)
1	C1-C2-C5-C6 59°; C2-C5-C6-O7 10°; C5-C6-C8-C9 -147°	0.00
2	C1-C2-C5-C6 175°; C2-C5-C6-O7 81°; C5-C6-C8-C9 -83°	0.04
3	C1-C2-C5-C6 177°; C2-C5-C6-O7 9°; C5-C6-C8-C9 -138°	0.44
4	C1-C2-C5-C6 173°; C2-C5-C6-O7 22°; C5-C6-C8-C9 74°	0.83